## Computed enthalpies of isomers of C13H23N3O (gas phase, 298.15 K, from a machine-learned potential, ±1.1 kJ/mol)

isomer: ΔH relative to the lowest isomer listed (kJ/mol)
C1CC(/N=N/[C@H]2CC[C@H]3CCOC[C@@H]32)CCN1: 0.0
C1CC(/N=N/[C@H]2CC[C@@H]3CCOC[C@@H]32)CCN1: 14.1
C1CC(/N=N/[C@H]2CC[C@H]3CCOC[C@H]32)CCN1: 18.3